# Calculated reaction enthalpies from bond strengths (gas phase, 298.15 K, bond dissociation enthalpies in kJ/mol, machine-learned potential, ±2 kJ/mol)

O=CCC(=O)C(=O)CCCO + O → O=C(O)CC(=O)C(=O)CCCO + [H][H]
Broken: C-H in O=CCC(=O)C(=O)CCCO 373.0, O-H in O 496.4
Formed: C-O in O=C(O)CC(=O)C(=O)CCCO 452.6, H-H in [H][H] 435.4
ΔH = 869.4 - 888.0 = -18.6 kJ/mol

C=CC1CC(NC(C)=O)CCC1=O + C → CC(=O)NC1CCC(=O)C(C)C1 + C=C
Broken: C-C in C=CC1CC(NC(C)=O)CCC1=O 382.2, C-H in C 438.0
Formed: C-C in CC(=O)NC1CCC(=O)C(C)C1 342.7, C-H in C=C 462.1
ΔH = 820.2 - 804.8 = 15.4 kJ/mol

COC(=O)CCCCCC=O + OO → O=CCCO + COC(=O)CCCO
Broken: C-C in COC(=O)CCCCCC=O 373.8, O-O in OO 209.5
Formed: C-O in O=CCCO 400.4, C-O in COC(=O)CCCO 400.7
ΔH = 583.3 - 801.1 = -217.8 kJ/mol

COc1cccc2ccc(-c3ccccc3)cc12 + CCl → COC + Clc1cccc2ccc(-c3ccccc3)cc12
Broken: O-C in COc1cccc2ccc(-c3ccccc3)cc12 429.8, C-Cl in CCl 349.7
Formed: O-C in COC 349.5, C-Cl in Clc1cccc2ccc(-c3ccccc3)cc12 407.3
ΔH = 779.5 - 756.8 = 22.7 kJ/mol

COCCCC#N + OO → O + COC(O)CCC#N
Broken: H-C in COCCCC#N 399.3, O-O in OO 209.5
Formed: H-O in O 496.4, C-O in COC(O)CCC#N 413.0
ΔH = 608.8 - 909.4 = -300.6 kJ/mol

COC(C)C + C → CC + CCOC
Broken: C-C in COC(C)C 359.0, C-H in C 438.0
Formed: C-C in CC 376.5, C-H in CCOC 397.3
ΔH = 797.0 - 773.8 = 23.2 kJ/mol